# Conformers (computed, isolated molecules, atoms numbered as in the SMILES, hydrogens last, from a machine-learned potential, ±0.4 kJ/mol)

## CC(=O)OCBCC(=O)O

conformer: shape, energy above the lowest (kJ/mol)
1: C1-C2-O4-C5 -179°; C2-O4-C5-B6 -175°; O4-C5-B6-C7 3°; C5-B6-C7-C8 172°; B6-C7-C8-O9 -95°, 0.0
2: C1-C2-O4-C5 -179°; C2-O4-C5-B6 179°; O4-C5-B6-C7 171°; C5-B6-C7-C8 154°; B6-C7-C8-O9 -99°, 6.1

19
CC(=O)OCBCC(=O)O conformer 1, 0.0 kJ/mol
C 1.4901 0.0538 3.0949
C 1.0874 -0.9923 2.0995
O 1.2744 -2.1753 2.2092
O 0.4671 -0.4353 1.0385
C 0.0227 -1.3633 0.0353
B -0.5724 -0.6381 -1.2051
C -0.5847 0.9247 -1.2980
C -1.0173 1.4450 -2.6257
O -0.2876 1.7629 -3.5282
O -2.3643 1.4848 -2.7366
H 2.0789 0.8263 2.6059
H 2.0601 -0.4088 3.8918
H 0.5985 0.5258 3.5031
H -0.7008 -2.0593 0.4705
H 0.8596 -1.9974 -0.2786
H -1.0125 -1.3231 -2.0742
H 0.4080 1.3070 -1.0590
H -1.2567 1.2758 -0.5087
H -2.5504 1.7867 -3.6344

19
CC(=O)OCBCC(=O)O conformer 2, 6.1 kJ/mol
C -0.0866 -2.5573 -2.9754
C 0.7094 -1.6108 -2.1283
O 1.8782 -1.3575 -2.2651
O -0.0621 -1.0551 -1.1730
C 0.6128 -0.1205 -0.3185
B -0.3410 0.4912 0.7479
C 0.2946 1.3683 1.8845
C -0.6413 2.3813 2.4565
O -0.6743 3.5470 2.1607
O -1.4988 1.8331 3.3441
H 0.5737 -3.0601 -3.6724
H -0.5974 -3.2807 -2.3447
H -0.8456 -1.9990 -3.5202
H 1.0326 0.6933 -0.9234
H 1.4845 -0.5999 0.1378
H -1.5112 0.2847 0.7219
H 0.5421 0.6378 2.6647
H 1.2161 1.8586 1.5769
H -2.0859 2.5454 3.6258

## CC(C)(C)c1ccc(CO)cc1

1: C1-C2-C5-C6 179°; C7-C8-C9-O10 -53°; C8-C9-O10-H26 -53°, 0.0
2: C1-C2-C5-C6 1°; C7-C8-C9-O10 27°; C8-C9-O10-H26 -172°, 4.9

## O=C(O)CCC(=O)/C=C(/O)[C@H]1CO1

1: O1-C2-O3-H14 0°; O1-C2-C4-C5 18°; C2-C4-C5-C6 68°; C4-C5-C6-O7 6°; C5-C6-C8-C9 172°; hydrogen bond O10-H···O13 1.93 Å, 0.0
2: O1-C2-O3-H14 0°; O1-C2-C4-C5 0°; C2-C4-C5-C6 179°; C4-C5-C6-O7 0°; C5-C6-C8-C9 173°; hydrogen bond O10-H···O13 1.93 Å, 3.6
3: O1-C2-O3-H14 3°; O1-C2-C4-C5 -108°; C2-C4-C5-C6 60°; C4-C5-C6-O7 -103°; C5-C6-C8-C9 -177°; hydrogen bond O10-H···O13 1.92 Å, 14.8
4: O1-C2-O3-H14 177°; O1-C2-C4-C5 -14°; C2-C4-C5-C6 -69°; C4-C5-C6-O7 -14°; C5-C6-C8-C9 176°; hydrogen bond O10-H···O13 1.92 Å, 19.4

## C=CC[N@]1C[C@H]1CCl

1: C1-C2-C3-N4 -122°; C2-C3-N4-C5 153°; C5-C6-C7-Cl8 -87°, 0.0
2: C1-C2-C3-N4 124°; C2-C3-N4-C5 -86°; C5-C6-C7-Cl8 153°, 0.7
3: C1-C2-C3-N4 4°; C2-C3-N4-C5 155°; C5-C6-C7-Cl8 -86°, 0.8
4: C1-C2-C3-N4 -2°; C2-C3-N4-C5 -87°; C5-C6-C7-Cl8 153°, 1.0
5: C1-C2-C3-N4 123°; C2-C3-N4-C5 -88°; C5-C6-C7-Cl8 -89°, 1.1

18
C=CC[N@]1C[C@H]1CCl conformer 1, 0.0 kJ/mol
C -1.4233 -0.8616 -2.2675
C -1.6134 -0.7707 -0.9528
C -1.3427 0.4670 -0.1606
N -0.3687 0.1836 0.8915
C 0.4229 1.3358 1.3204
C 1.0203 0.2887 0.4625
C 1.9372 -0.7421 1.0358
Cl 3.6230 -0.1439 1.0482
H -1.0624 -0.0170 -2.8402
H -1.6307 -1.7745 -2.8066
H -1.9681 -1.6274 -0.3921
H -0.9962 1.2668 -0.8296
H -2.2552 0.8132 0.3289
H 0.2012 2.2900 0.8587
H 0.6691 1.3691 2.3725
H 1.1938 0.5450 -0.5772
H 1.9316 -1.6546 0.4470
H 1.6617 -0.9674 2.0610

18
C=CC[N@]1C[C@H]1CCl conformer 2, 0.7 kJ/mol
C 1.8162 -1.9299 -1.6965
C 1.8224 -0.9621 -0.7822
C 0.8483 0.1707 -0.7660
N 0.1520 0.2134 0.5176
C -1.0253 -0.6462 0.5946
C -1.1627 0.8289 0.4796
C -1.5460 1.6496 1.6639
Cl -0.9046 3.3137 1.5106
H 2.5399 -2.7315 -1.6751
H 1.0877 -1.9387 -2.4971
H 2.5528 -0.9718 0.0179
H 1.3684 1.1235 -0.8798
H 0.1464 0.0663 -1.6054
H -1.2702 -1.2379 -0.2795
H -1.1858 -1.1311 1.5471
H -1.4917 1.2145 -0.4796
H -1.1231 1.2292 2.5711
H -2.6246 1.7394 1.7590

18
C=CC[N@]1C[C@H]1CCl conformer 3, 0.8 kJ/mol
C 0.1537 -0.0005 -2.4016
C 0.0857 1.1917 -1.8137
C -0.4179 1.4384 -0.4253
N -0.7514 0.2075 0.2709
C -0.6990 0.2996 1.7284
C 0.3686 -0.4005 0.9822
C 0.4150 -1.8932 0.9400
Cl 1.2924 -2.5300 2.3622
H -0.1800 -0.8931 -1.8927
H 0.5304 -0.1011 -3.4087
H 0.4117 2.0748 -2.3514
H 0.3346 2.0203 0.1289
H -1.3181 2.0567 -0.4674
H -0.4572 1.2637 2.1589
H -1.4436 -0.2779 2.2579
H 1.3263 0.1029 0.9073
H 0.9386 -2.2559 0.0601
H -0.5898 -2.3034 0.9638

18
C=CC[N@]1C[C@H]1CCl conformer 4, 1.0 kJ/mol
C -0.6485 1.2645 2.3591
C -0.0020 1.8812 1.3726
C 0.2401 1.3032 0.0131
N -0.2748 -0.0493 -0.1148
C 0.6527 -1.0937 0.3138
C 0.3830 -0.8560 -1.1270
C -0.4871 -1.7902 -1.8974
Cl -1.2647 -0.9423 -3.2682
H -1.0638 0.2768 2.2221
H -0.7847 1.7451 3.3166
H 0.3953 2.8775 1.5297
H 1.3195 1.3415 -0.2027
H -0.2515 1.9202 -0.7427
H 0.2027 -1.9398 0.8146
H 1.6152 -0.7790 0.6984
H 1.1701 -0.3749 -1.6981
H 0.0829 -2.6119 -2.3216
H -1.2842 -2.1729 -1.2676

## C=C[C@H](CCO)C[C@H](C=C)[Si](C)(C)C

1: C1-C2-C3-C4 -120°; C2-C3-C4-C5 64°; C3-C4-C5-O6 -74°; C4-C5-O6-H23 62°; C2-C3-C7-C8 -61°, 0.0
2: C1-C2-C3-C4 -125°; C2-C3-C4-C5 64°; C3-C4-C5-O6 176°; C4-C5-O6-H23 65°; C2-C3-C7-C8 -65°, 2.9
3: C1-C2-C3-C4 -123°; C2-C3-C4-C5 63°; C3-C4-C5-O6 177°; C4-C5-O6-H23 176°; C2-C3-C7-C8 -63°, 3.9
4: C1-C2-C3-C4 22°; C2-C3-C4-C5 65°; C3-C4-C5-O6 61°; C4-C5-O6-H23 -75°; C2-C3-C7-C8 -55°, 8.1
5: C1-C2-C3-C4 20°; C2-C3-C4-C5 69°; C3-C4-C5-O6 180°; C4-C5-O6-H23 178°; C2-C3-C7-C8 -55°, 8.9